Conformers of N#C[C@@H]1C[C@@](/C=N\O)([N+](=O)[O-])C[C@@H](Cl)N1 (computed, isolated molecules, atoms numbered as in the SMILES, hydrogens last, ±0.1 kcal/mol)

conformer	shape	energy above the lowest (kcal/mol)
1	C4-C5-C6-N7 -62°; C6-N7-O8-H20 180°; C4-C5-N9-O10 178°; C2 on C3 equatorial; C6 on C5 equatorial; N9 on C5 axial; Cl14 on C13 axial	0.00
2	C4-C5-C6-N7 67°; C6-N7-O8-H20 177°; C4-C5-N9-O10 5°; C2 on C3 equatorial; C6 on C5 equatorial; N9 on C5 axial; Cl14 on C13 axial	0.55
3	C4-C5-C6-N7 -151°; C6-N7-O8-H20 -179°; C4-C5-N9-O10 -7°; C2 on C3 equatorial; C6 on C5 equatorial; N9 on C5 axial; Cl14 on C13 axial	3.07
4	C4-C5-C6-N7 67°; C6-N7-O8-H20 176°; C4-C5-N9-O10 13°; C2 on C3 axial; C6 on C5 axial; N9 on C5 equatorial; Cl14 on C13 equatorial	3.56
5	C4-C5-C6-N7 65°; C6-N7-O8-H20 179°; C4-C5-N9-O10 -171°	4.65